**Tautomeric equilibria, calculated (gas phase, 298.15 K, ±2 to 4 kJ/mol)**

| tautomer A | tautomer B | ΔH (A to B) (kJ/mol) | ΔG (A to B) (kJ/mol) | B at equilibrium (%) |
| --- | --- | --- | --- | --- |
| CCOC=C(O)c1ccc(F)c(=NC(O)=C2N=NN=N2)[nH]1 | CCOCC(=O)c1ccc(F)c(NC(=O)c2nn[nH]n2)n1 | -111 | -111 | >99 |
| CCOC=C(O)c1ccc(F)c(=NC(=O)c2nn[nH]n2)[nH]1 | CCOCC(=O)c1ccc(F)c(NC(=O)c2nn[nH]n2)n1 | -43 | -45 | >99 |
| CCOCC(=O)c1ccc(F)c(NC(=O)c2nnn[nH]2)n1 | CCOCC(=O)c1ccc(F)c(NC(=O)c2nn[nH]n2)n1 | 14 | 14 | <1 |
| C=C(O)c1ccc(F)c(C(C)(C)COCC)c1 | CCOCC(C)(C)c1cc(C(C)=O)ccc1F | -54 | -55 | >99 |
| C=C(O)C1(C(O)O)CN(CC)CC1COCC | CCOCC1CN(CC)CC1(C(C)=O)C(O)O | -58 | -59 | >99 |
| CCOCCCc1[nH]nc(Cl)c1OCOc1nnco1 | CCOCCCc1n[nH]c(Cl)c1OCOc1nnco1 | 8 | 10 | 2 |
| CCOCNC1=CCC2C(=C1)C=NC2=NC(=O)c1ccccn1 | CCOCNc1ccc2c(NC(=O)c3ccccn3)[nH]cc2c1 | -163 | -160 | >99 |
| CCOCN=C1C=C2C=NC(N=C(O)c3ccccn3)=C2CC1 | CCOCNc1ccc2c(NC(=O)c3ccccn3)[nH]cc2c1 | -155 | -155 | >99 |
| CCOCNc1ccc2c(N=C(O)c3ccccn3)[nH]cc2c1 | CCOCNc1ccc2c(NC(=O)c3ccccn3)[nH]cc2c1 | -32 | -33 | >99 |
| CCOCN=C1CC=C2C(=CN=C2N=C(O)c2ccccn2)C1 | CCOCNc1ccc2c(NC(=O)c3ccccn3)[nH]cc2c1 | -155 | -154 | >99 |
| CCOCOc1cc(C(O)=NC2CCOC(NN)C2)nnn1 | CCOCOc1cc(C(=O)NC2CCOC(NN)C2)nnn1 | -67 | -67 | >99 |
| CCOCOc1n[nH]nc(F)c1=N | CCOCOc1nnnc(F)c1N | -44 | -43 | >99 |
| CCOCP(C)C1(F)CCC(C(O)=Nc2cccs2)CCO1 | CCOCP(C)C1(F)CCC(C(=O)Nc2cccs2)CCO1 | -43 | -42 | >99 |
| CCOCP(C)C1(F)CCC(=C(O)N=C2CC=CS2)CCO1 | CCOCP(C)C1(F)CCC(C(=O)Nc2cccs2)CCO1 | -131 | -128 | >99 |
| CCOCP(C)C1(F)CCC(=C(O)Nc2cccs2)CCO1 | CCOCP(C)C1(F)CCC(C(=O)Nc2cccs2)CCO1 | -112 | -113 | >99 |
| CCOCP(C)C1(F)CCC(C(=O)N=C2CC=CS2)CCO1 | CCOCP(C)C1(F)CCC(C(=O)Nc2cccs2)CCO1 | -74 | -71 | >99 |
| CCOCP(C)c1ccc(=NCS)[nH]c1 | CCOCP(C)c1ccc(NCS)nc1 | -57 | -55 | >99 |
| CCOCP(C)c1nnc[nH]1 | CCOCP(C)c1nc[nH]n1 | -13 | -13 | >99 |
| CCOCP(C)c1ncn[nH]1 | CCOCP(C)c1nc[nH]n1 | 12 | 11 | 1 |
| CCOCC1=C(NO)C(=N)C=CC1C(C)=O | CCOCc1c(C(C)=O)ccc(N)c1NO | -112 | -112 | >99 |
| C=C(O)C1=CCC(=N)C(NO)=C1COCC | CCOCc1c(C(C)=O)ccc(N)c1NO | -151 | -155 | >99 |
| C=C(O)c1ccc(N)c(NO)c1COCC | CCOCc1c(C(C)=O)ccc(N)c1NO | -51 | -56 | >99 |
| CCOCC1=C(NO)C(=N)C=CC1=C(C)O | CCOCc1c(C(C)=O)ccc(N)c1NO | -87 | -92 | >99 |
| CCOCc1coc(C(C)OC2(CN=c3cn[nH][nH]3)CCOC2)n1 | CCOCc1coc(C(C)OC2(CNc3cn[nH]n3)CCOC2)n1 | -94 | -92 | >99 |
| CCOCc1coc(C(C)OC2(CNc3cnn[nH]3)CCOC2)n1 | CCOCc1coc(C(C)OC2(CNc3cn[nH]n3)CCOC2)n1 | -18 | -16 | >99 |
| CCOCc1coc(C(C)OC2(CNc3c[nH]nn3)CCOC2)n1 | CCOCc1coc(C(C)OC2(CNc3cn[nH]n3)CCOC2)n1 | -15 | -12 | >99 |